Computed reaction energies (gas phase, 298.15 K, ±2 kJ/mol)

| reaction | type | ΔH (kJ/mol) | Gibbs energy of reaction (kJ/mol) | log10 K |
| --- | --- | --- | --- | --- |
| OCCCC(Br)CO -> C=CCC(Br)CO + O | loss of water | 38.5 | -7.8 | 1.4 |
| CCCNC(=O)CC(=O)OO + CSC -> CCCNC(=O)CC(=O)O + CS(C)=O | oxidation of dimethyl sulfide by the hydroperoxide | -203.0 | -201.6 | 35.3 |
| CC(C)(C)CP + ClCl -> CC(C)(CP)CCl + Cl | chlorination of a saturated carbon | -121.5 | -119.4 | 20.9 |
| O=C1C=CCC(Cl)C1 + O -> O=C1CC(O)CC(Cl)C1 | addition of water to the C=C bond | -31.7 | 15.8 | -2.8 |
| COC(=N)CC(N)=O + C -> CCC(=N)OC + NC=O | exchange of groups with methane | 35.2 | 24.5 | -4.3 |
| OB(O)CO[SiH3] + ClCl -> OB(O)C(Cl)O[SiH3] + Cl | chlorination of a saturated carbon | -126.3 | -123.8 | 21.7 |
| CC(=O)CC=NCC(F)(F)F + [H][H] -> CC(=O)CCNCC(F)(F)F | hydrogenation of the C=N bond | -94.9 | -56.7 | 9.9 |
| c1coc(-c2cccs2)c1 + O[N+](=O)[O-] -> O=[N+]([O-])c1ccc(-c2cccs2)o1 + O | nitration of the aromatic ring with nitric acid | -108.4 | -102.4 | 17.9 |
| CS(=O)(=O)c1csc(F)n1 + ClCl -> O=S(=O)(CCl)c1csc(F)n1 + Cl | chlorination of a saturated carbon | -95.8 | -93.0 | 16.3 |
| ON=CB(O)O + [H][H] -> ONCB(O)O | hydrogenation of the C=N bond | -49.9 | -14.2 | 2.5 |
| COc1ccc2ccc(CN)cc2n1 + ClCl -> COc1ccc2cc(Cl)c(CN)cc2n1 + Cl | chlorination of the aromatic ring | -124.8 | -121.4 | 21.3 |